Computed bond strengths (gas phase, 298.15 K, machine-learned potential, ±0.02 eV)

CC(C)(C)C=CC=O

bond	radicals formed	bond dissociation enthalpy (eV)
C-H	CC(C)(C)C=[C]C=O + hydrogen atom ([H])	4.877
C-H	CC(C)(C)[C]=CC=O + hydrogen atom ([H])	4.711
C-H	[CH2]C(C)(C)C=CC=O + hydrogen atom ([H])	4.437
C-C	tert-butyl radical (C[C](C)C) + [CH]=CC=O	4.350
C-C	[CH]=CC(C)(C)C + formyl radical ([CH]=O)	4.249
C-H	CC(C)(C)C=C[C]=O + hydrogen atom ([H])	3.920
C-C	methyl radical ([CH3]) + C[C](C)C=CC=O	3.030

CC(C)(C)C=CCC#N

bond	radicals formed	bond dissociation enthalpy (eV)
C-H	CC(C)(C)C=[C]CC#N + hydrogen atom ([H])	4.770
C-H	CC(C)(C)[C]=CCC#N + hydrogen atom ([H])	4.728
C-C	[CH2]C=CC(C)(C)C + [C]#N	4.626
C-H	[CH2]C(C)(C)C=CCC#N + hydrogen atom ([H])	4.446
C-C	tert-butyl radical (C[C](C)C) + [CH]=CCC#N	4.320
C-C	[CH]=CC(C)(C)C + [CH2]C#N	4.077
C-H	CC(C)(C)C=C[CH]C#N + hydrogen atom ([H])	3.522
C-C	methyl radical ([CH3]) + C[C](C)C=CCC#N	3.191